Conformers of N#Cc1nc(S)cc(O)c1Cl (computed, gas phase, atoms numbered as in the SMILES, hydrogens last, ±0.004 eV)

| conformer | shape | ΔE (eV) |
| --- | --- | --- |
| 1 | N4-C5-S6-H12 -1°; C7-C8-O9-H14 180° | 0.000 |
| 2 | N4-C5-S6-H12 180°; C7-C8-O9-H14 180° | 0.048 |
| 3 | N4-C5-S6-H12 0°; C7-C8-O9-H14 0° | 0.140 |